## Tautomeric equilibria, calculated (gas phase, 298.15 K, ±0.3 to 0.7 kcal/mol)

tautomer A	tautomer B	ΔH (A to B) (kcal/mol)	ΔG (A to B) (kcal/mol)
N=CCCCN	NC=CCCN	-0.1	0.3
COC(O)=C1CCC(Cc2cnsc2Cl)C1	COC(=O)C1CCC(Cc2cnsc2Cl)C1	-26.5	-25.9
COC=C(O)Nc1cccc(N(C)C)c1	COCC(=O)Nc1cccc(N(C)C)c1	-26.4	-26.4
COCC(O)=Nc1cccc(N(C)C)c1	COCC(=O)Nc1cccc(N(C)C)c1	-15.3	-15.5